Computed positions (Å), displacements from the relaxed shape (Å), forces (eV/Å, ±0.009) and work on the way back, half of force times distance (eV), distorted molecules. Atoms in the order of the SMILES, hydrogens last

C#CC[C@H]1N[C@H]1OC(F)(F)F:

17
positions, displacements, forces, work
C -0.950 -1.720 3.375 -0.014 0.019 0.048 0.710 2.884 -3.277 0.056
C -0.755 -0.824 2.484 -0.049 0.056 -0.029 -1.247 -5.883 5.947 0.220
C -0.438 0.194 1.572 -0.042 0.053 0.056 1.220 -2.319 -2.918 0.169
C 0.690 -0.367 0.599 0.005 -0.039 0.025 -3.687 2.058 -2.894 0.086
N 0.271 -1.148 -0.669 0.046 -0.036 -0.084 -1.875 3.311 2.472 0.207
C 0.825 0.173 -0.821 0.036 -0.026 -0.030 0.638 -0.623 0.815 -0.007
O -0.086 1.240 -1.199 0.040 0.035 -0.043 0.582 -1.567 3.268 0.086
C -0.279 1.407 -2.430 0.000 0.032 0.052 0.488 0.185 -5.494 0.140
F -1.176 2.432 -2.604 0.010 0.119 0.067 1.100 -2.196 -0.139 0.130
F 0.881 1.764 -3.138 0.020 -0.004 -0.069 -1.276 0.126 1.043 0.049
F -0.597 0.206 -3.150 0.072 -0.062 -0.043 -0.507 2.469 1.577 0.129
H -1.121 -2.572 4.059 0.031 -0.078 0.018 0.171 1.210 -0.900 0.053
H -1.323 0.401 1.042 -0.036 0.018 0.102 -0.900 0.656 -1.030 0.030
H -0.112 1.014 2.089 -0.043 -0.039 0.073 1.006 2.305 0.974 0.031
H 1.545 -0.584 1.104 -0.069 0.039 0.059 2.380 -0.956 1.006 0.071
H 0.854 -1.898 -0.813 -0.025 -0.059 0.035 1.852 -1.729 -0.816 -0.014
H 1.807 0.297 -1.308 0.054 -0.012 -0.042 -0.656 0.068 0.365 0.026

Sum of the work: 1.461 eV. Energy above the relaxed shape: 1.518 eV

CC/C=C/C=C\C=C\OC(F)(F)F:

24
positions, displacements, forces, work
C -3.245 2.635 -2.002 0.000 0.000 0.000 -0.031 -0.009 -0.049 0.000
C -3.175 1.520 -0.961 0.000 0.000 0.000 -0.088 0.131 0.022 0.000
C -2.029 1.705 -0.020 0.000 0.000 0.000 1.047 -1.810 -0.428 0.000
C -1.015 0.769 0.084 -0.001 -0.073 -0.047 -0.525 5.860 3.414 0.294
C 0.084 1.071 1.050 0.000 0.000 0.000 -0.466 -0.974 -0.950 0.000
C 1.136 0.251 1.256 0.000 0.000 0.000 0.068 0.138 0.138 0.000
C 1.362 -1.015 0.594 0.000 0.000 0.000 0.022 -0.030 -0.008 0.000
C 2.437 -1.758 0.859 0.000 0.000 0.000 0.013 -0.010 0.014 0.000
O 2.611 -2.965 0.199 0.000 0.000 0.000 0.002 -0.006 -0.004 0.000
C 3.725 -3.649 0.519 0.000 0.000 0.000 -0.015 0.033 -0.018 0.000
F 4.835 -2.956 0.255 0.000 0.000 0.000 -0.008 -0.021 0.001 0.000
F 3.739 -4.759 -0.189 0.000 0.000 0.000 0.008 0.009 0.004 0.000
F 3.768 -3.966 1.814 0.000 0.000 0.000 0.005 -0.008 0.012 0.000
H -4.112 2.512 -2.651 0.000 0.000 0.000 0.022 0.010 0.013 0.000
H -2.350 2.638 -2.624 0.000 0.000 0.000 -0.001 0.000 0.006 0.000
H -3.320 3.610 -1.522 0.000 0.000 0.000 -0.009 0.001 0.004 0.000
H -3.087 0.550 -1.454 0.000 0.000 0.000 -0.009 0.008 -0.003 0.000
H -4.108 1.506 -0.393 0.000 0.000 0.000 -0.033 -0.002 -0.011 0.000
H -2.025 2.620 0.568 0.000 0.000 0.000 0.201 -0.173 0.023 0.000
H -1.017 -0.068 -0.457 0.000 0.000 0.000 -0.031 -3.113 -2.030 0.000
H 0.042 1.992 1.619 0.000 0.000 0.000 -0.191 -0.020 -0.151 0.000
H 1.884 0.555 1.979 0.000 0.000 0.000 0.030 -0.014 0.009 0.000
H 0.655 -1.383 -0.137 0.000 0.000 0.000 0.006 -0.001 0.002 0.000
H 3.207 -1.490 1.568 0.000 0.000 0.000 -0.014 0.003 -0.011 0.000

Sum of the work: 0.294 eV. Energy above the relaxed shape: 0.281 eV